Calculated isomers (isolated molecules, 298.15 K)

C11H9NO4 (±3 kJ/mol)

isomer,ΔH relative to the lowest isomer listed (kJ/mol)
COC(=O)c1cccc(C(=O)OCC#N)c1,0
COc1ccc(-c2cc(C(=O)O)no2)cc1,122
COC(=O)C1=C[C@H]1c1ccc([N+](=O)[O-])cc1,483

C13H20O3 (±1.1 kJ/mol)

isomer,ΔH relative to the lowest isomer listed (kJ/mol)
CC(=O)[C@H]1[C@H]2OCCC[C@@H]2CCC[C@H]1C=O,0
CC(=O)[C@H]1[C@H]2OCCC[C@@H]2CCC[C@@H]1C=O,2
CC(=O)[C@H]1[C@H]2OCCC[C@H]2CCC[C@@H]1C=O,4
CC(=O)[C@H]1[C@H]2OCCC[C@H]2CCC[C@H]1C=O,8

C15H20O4S (±4 kJ/mol)

isomer,ΔH relative to the lowest isomer listed (kJ/mol)
Cc1cccc(C(=O)O[C@H]2CCCC[C@@H]2S(C)(=O)=O)c1,0
COC(=O)[C@H]1CCCC[C@@H]1S(=O)(=O)c1ccccc1C,38
CC[C@H]1CCC[C@@H]1S(=O)(=O)c1ccccc1C(=O)OC,62
Cc1oc(S(=O)(=O)[C@H]2C[C@@H]3CCC[C@@H]3O2)c2c1CCC2,177
COC(=O)[C@]1(C=O)C[C@H]2[C@@H](C[C@H]3C[C@H](C=O)CS3)C[C@H]21,244

C11H13FO3S (±1.1 kJ/mol)

isomer,ΔH relative to the lowest isomer listed (kJ/mol)
C[S@](=O)CC(=O)C[C@@H](O)c1ccc(F)cc1,0
C[S@](=O)CC(=O)C[C@H](O)c1ccc(F)cc1,2

C16H19N (±1.1 kJ/mol)

isomer,ΔH relative to the lowest isomer listed (kJ/mol)
CC(C)[C@H]1C=CCC[C@@H]1c1ccc(C#N)cc1,0
CC(C)[C@H]1C=CCC[C@H]1c1ccc(C#N)cc1,8

C4H10N2O2 (±1.5 kJ/mol)

isomer,ΔH relative to the lowest isomer listed (kJ/mol)
CC(=O)N[C@](C)(N)O,0
CC(=O)NC[C@H](N)O,35
CC(=O)N[C@H](O)CN,35
NCC[C@H](O)C(N)=O,35
NC(=O)[C@H](N)CCO,43
NCNC(=O)CCO,63
CO[C@H](N)CC(N)=O,70
CC(=O)[C@](N)(O)CN,80
CN(CO)C(=O)CN,93
NCC(=O)C[C@H](N)O,98
CN(CN)C(=O)CO,99
NC[C@](N)(O)[C@@H]1CO1,199

C2H4ClN (±0.9 kJ/mol)

isomer,ΔH relative to the lowest isomer listed (kJ/mol)
N/C=C\Cl,0
N=CCCl,5
C/N=C\Cl,8
Cl[C@H]1CN1,76
ClN1CC1,171

C4H6N4O3 (±2 kJ/mol)

isomer,ΔH relative to the lowest isomer listed (kJ/mol)
O=C(O)n1nnnc1CCO,0
[N-]=[N+]=NC(=O)CC(=O)OCN,28
COC(=O)c1[nH]nnc1NO,150
N#C[C@H](N)C(=O)NC[N+](=O)[O-],177
CCOc1nnc([N+](=O)[O-])[nH]1,273
O=[N+]([O-])Cc1cnnn1CO,290
[N-]=[N+]=NC(=O)CCC[N+](=O)[O-],295
CC(C)(c1nnno1)[N+](=O)[O-],360